Geometry and vibrations (calculated, isolated molecules, Å, at the energy minimum)

CC(C)(C)[C@H]1CC(=O)N(S(C)(=O)=O)C1, C9H17NO3S:

31
CC(C)(C)[C@H]1CC(=O)N(S(C)(=O)=O)C1
C 0.6118 0.2342 1.8865
N -0.4710 -0.1017 -1.6756
H 1.1299 -1.6920 2.7475
H 2.7306 -0.1023 1.5433
H -1.3481 -1.9228 0.7908
C 0.4123 0.5216 -0.6824
H 2.1853 1.5173 1.0920
C -0.6255 -0.8776 -4.2265
H 0.9195 -1.2460 0.3848
O -2.3190 -1.4854 -1.7067
C 2.0616 0.7146 1.8198
H -1.3297 1.1146 2.3650
H -0.7813 -0.5155 -5.2399
C -1.1863 -0.9268 0.3891
H 0.0887 1.5427 -0.4777
H 0.0341 1.8302 3.2084
H 2.3791 1.0961 2.7905
H -0.2395 2.2145 1.5158
H -1.9199 -0.2555 0.8409
C -1.4477 -0.9125 -1.1000
H -0.5348 -1.1916 3.0666
C 0.2420 -0.3990 0.5349
O 0.5915 1.2809 -3.3993
H -1.4479 -1.5107 -3.9062
O -1.8793 1.2010 -3.3248
C 0.4914 -0.8358 2.9713
H 1.4303 0.5510 -1.0578
S -0.6196 0.5501 -3.2061
H 0.3344 -1.3758 -4.1352
H 0.7950 -0.4318 3.9373
C -0.2879 1.4139 2.2536

Harmonic vibrations (cm^-1): 39, 43, 80, 97, 128, 164, 212, 215, 229, 239, 266, 272, 301, 309, 317, 327, 367, 374, 414, 450, 498, 522, 534, 548, 602, 628, 728, 787, 811, 876, 915, 950, 952, 960, 966, 994, 1002, 1004, 1033, 1041, 1084, 1135, 1176, 1186, 1206, 1226, 1236, 1265, 1269, 1282, 1308, 1355, 1362, 1370, 1402, 1406, 1407, 1409, 1435, 1458, 1470, 1474, 1490, 1492, 1494, 1515, 1517, 1525, 1536, 1796, 3018, 3025, 3028, 3038, 3060, 3064, 3065, 3101, 3104, 3106, 3107, 3112, 3117, 3140, 3143, 3173, 3186
Zero-point energy: 7.133 eV
Entropy at 298.15 K (vibrations below 60 cm^-1 counted as 60): 510.2 J/(mol K)
Rotational constants (GHz): 1.249, 0.365, 0.324

CC(C)(C)N1C[C@H](C#N)CC1=O, C9H14N2O:

26
CC(C)(C)N1C[C@H](C#N)CC1=O
C 1.0819 -0.7187 0.5640
C 2.4095 -0.4567 -0.1626
H 0.8565 -1.7797 0.6107
H -1.8985 0.9173 -1.8578
C -1.7240 1.1391 0.8858
O 0.1484 1.9437 -1.5169
H -1.3814 -2.2144 0.1169
H -2.7926 1.1092 1.0960
H -1.4931 2.0779 0.3875
H -1.1907 1.1001 1.8369
H 1.1187 -0.3266 1.5857
N 0.1240 0.0031 -0.2603
C -2.0902 -0.0066 -1.3226
C -1.6710 -1.3502 0.7149
C -1.3334 -0.0450 0.0027
H -2.7483 -1.3913 0.8651
H -3.1584 -0.0879 -1.1225
H 2.5079 -1.1728 -0.9785
C 0.7131 1.0536 -0.9147
N 4.4662 -0.7101 1.4332
C 3.5641 -0.6013 0.7181
C 2.2184 0.9476 -0.7338
H -1.7932 -0.8469 -1.9502
H 2.7384 1.1235 -1.6703
H -1.1971 -1.4206 1.6935
H 2.5250 1.7137 -0.0207

Harmonic vibrations (cm^-1): 48, 91, 107, 133, 181, 218, 248, 258, 269, 308, 326, 343, 365, 411, 450, 476, 491, 547, 559, 625, 636, 751, 834, 885, 939, 944, 949, 968, 1005, 1044, 1056, 1060, 1070, 1122, 1181, 1197, 1245, 1261, 1271, 1273, 1286, 1313, 1329, 1376, 1400, 1403, 1430, 1436, 1478, 1480, 1496, 1502, 1506, 1516, 1533, 1539, 1768, 2295, 3012, 3035, 3039, 3045, 3070, 3081, 3110, 3115, 3118, 3127, 3132, 3139, 3149, 3166
Zero-point energy: 6.049 eV
Entropy at 298.15 K (vibrations below 60 cm^-1 counted as 60): 450.0 J/(mol K)
Rotational constants (GHz): 1.710, 0.616, 0.515

CC(C)(C)N1C[C@H](C2CC2)CC1=O, C11H19NO:

32
CC(C)(C)N1C[C@H](C2CC2)CC1=O
H -0.9380 2.3595 -1.6266
H -1.9734 -1.2303 -1.8280
H -0.9617 -1.9404 3.1754
C -1.9173 -0.1657 -2.0547
H 1.8659 1.2841 1.2460
C 1.5165 0.3614 -0.6272
H -0.2763 -0.2916 -4.1875
H 0.1923 -1.5426 -3.0285
C 0.2115 -0.0884 2.8406
H 2.7349 -0.2364 1.0514
H -2.3867 -0.0026 -3.0237
H -2.4900 0.3845 -1.3088
H -0.9516 2.0198 -3.3600
C 0.8145 -0.8687 3.9719
C 0.2332 -0.4743 -3.2410
C 1.7887 0.2633 0.8619
H -1.3023 -0.8342 0.3601
O 2.3252 0.6983 -1.4727
H -1.3640 -0.5928 4.3318
H 1.2715 -0.1727 -3.3314
C -0.4364 1.8073 -2.4231
C -0.6477 -1.0204 3.6476
H 0.7209 -1.5246 1.3632
C -0.5269 -0.0744 0.4165
H 0.0634 0.9704 3.0162
H 1.4714 -1.6867 3.7140
H 1.0796 -0.3393 4.8737
H -1.0020 0.8757 0.6932
H 0.5914 2.1547 -2.5015
C 0.5625 -0.4442 1.4263
N 0.2010 0.0440 -0.8421
C -0.4699 0.3072 -2.1332

Harmonic vibrations (cm^-1): 44, 63, 93, 106, 154, 185, 224, 240, 260, 271, 302, 323, 340, 360, 366, 430, 439, 453, 537, 556, 616, 644, 745, 787, 832, 834, 869, 912, 931, 940, 948, 952, 966, 999, 1012, 1050, 1055, 1060, 1070, 1077, 1137, 1140, 1164, 1190, 1202, 1204, 1224, 1255, 1264, 1269, 1275, 1288, 1309, 1339, 1347, 1397, 1401, 1427, 1431, 1448, 1474, 1475, 1479, 1497, 1501, 1505, 1516, 1520, 1532, 1535, 1755, 2981, 3030, 3032, 3037, 3042, 3045, 3104, 3110, 3112, 3118, 3124, 3130, 3137, 3141, 3144, 3148, 3164, 3228, 3241
Zero-point energy: 7.787 eV
Entropy at 298.15 K (vibrations below 60 cm^-1 counted as 60): 477.1 J/(mol K)
Rotational constants (GHz): 1.567, 0.462, 0.396